Bond dissociation enthalpies (computed, gas phase, 298.15 K, machine-learned potential, ±0.02 eV)

C#CC1CCCC1Cl:

bond: radicals formed | bond dissociation enthalpy (eV)
- C-H: [C]#CC1CCCC1Cl + [H] (hydrogen atom) | 5.779
- C-C: [C]#C + ClC1[CH]CCC1 | 5.213
- C-H: C#CC1[CH]CCC1Cl + [H] (hydrogen atom) | 4.255
- C-H: C#CC1C[CH]CC1Cl + [H] (hydrogen atom) | 4.210
- C-H: C#CC1CCC[C]1Cl + [H] (hydrogen atom) | 4.180
- C-H: C#CC1CC[CH]C1Cl + [H] (hydrogen atom) | 4.160
- C-H: C#C[C]1CCCC1Cl + [H] (hydrogen atom) | 3.685
- C-Cl: C#CC1[CH]CCC1 + [Cl] (chlorine atom) | 3.640

C#Cc1cc(CN)ccc1CO:

- C-C: [C]#C + NCc1c[c]c(CO)cc1 | 6.097
- C-H: [C]#Cc1cc(CN)ccc1CO + [H] (hydrogen atom) | 5.629
- C-H: C#Cc1[c]c(CN)ccc1CO + [H] (hydrogen atom) | 4.926
- C-H: C#Cc1cc(CN)[c]cc1CO + [H] (hydrogen atom) | 4.883
- C-H: C#Cc1cc(CN)c[c]c1CO + [H] (hydrogen atom) | 4.880
- O-H: C#Cc1cc(CN)ccc1C[O] + [H] (hydrogen atom) | 4.548
- C-C: C#Cc1[c]ccc(CN)c1 + [CH2]O | 4.395
- N-H: C#Cc1cc(C[NH])ccc1CO + [H] (hydrogen atom) | 4.366
- C-C: C#Cc1c[c]ccc1CO + [CH2]N | 4.148
- C-H: C#Cc1cc(CN)ccc1[CH]O + [H] (hydrogen atom) | 3.579
- C-O: C#Cc1cc(CN)ccc1[CH2] + [OH] (hydroxyl radical) | 3.516
- C-H: C#Cc1cc([CH]N)ccc1CO + [H] (hydrogen atom) | 3.513
- C-N: C#Cc1cc([CH2])ccc1CO + [NH2] (amino radical) | 3.171